Calculated positions (Å) and forces (meV/Å, ±9), distorted molecules. Atoms in the order of the SMILES, hydrogens last

O=[N+]([O-])c1ccc(/C=C(\O)C[C@@H]2CO2)cc1

Energy above the relaxed shape: 391 meV

atom,x (Å),y (Å),z (Å),Fx (meV/Å),Fy (meV/Å),Fz (meV/Å)
O1,0.594,0.613,5.745,-249,-68,101
N2,0.430,1.570,5.006,737,676,19
O3,0.523,2.747,5.356,-269,-370,20
C4,0.225,1.320,3.585,35,-125,127
C5,0.200,0.035,3.137,253,-2112,294
C6,0.028,-0.240,1.775,-16,-680,726
C7,-0.165,0.785,0.875,-143,861,-868
C8,-0.373,0.595,-0.583,277,2667,1915
C9,-0.424,-0.498,-1.284,71,-2803,-1130
O10,-0.305,-1.744,-0.723,-146,940,820
C11,-0.634,-0.545,-2.765,-140,1078,-212
C12,0.494,-1.253,-3.463,-2402,-2292,-1019
C13,0.218,-2.297,-4.543,-579,1785,2471
O14,0.511,-2.673,-3.164,468,200,-929
C15,-0.138,2.113,1.373,414,-918,116
C16,0.107,2.370,2.703,-567,730,292
H17,0.355,-0.796,3.864,-226,825,-754
H18,0.026,-1.262,1.423,19,106,147
H19,-0.456,1.533,-1.127,-93,-254,1
H20,-0.185,-2.385,-1.413,60,-536,-632
H21,-0.735,0.493,-3.122,125,-407,-29
H22,-1.589,-1.036,-2.956,85,-199,-141
H23,1.425,-0.804,-3.458,1783,791,107
H24,-0.834,-2.413,-4.778,247,-199,-320
H25,0.977,-2.450,-5.275,340,-467,-270
H26,-0.234,2.930,0.707,-186,598,-586
H27,0.112,3.360,3.128,104,173,-270

C[C@@H](O)CC(=O)C[Si](C)(C)C

Energy above the relaxed shape: 5340 meV

atom,x (Å),y (Å),z (Å),Fx (meV/Å),Fy (meV/Å),Fz (meV/Å)
C1,2.771,-1.031,2.801,-6358,1282,-1347
C2,2.227,0.077,1.915,-2953,-813,2159
O3,2.942,0.007,0.818,1636,663,-5369
C4,0.614,-0.058,1.679,3726,3608,-287
C5,0.153,1.070,0.648,5171,1288,1358
O6,1.008,1.948,0.187,-3498,-3330,1428
C7,-1.224,0.977,0.394,-567,3476,-4279
Si8,-1.424,0.145,-1.306,1614,-2595,-21
C9,-0.661,1.223,-2.562,-4744,-1483,-4760
C10,-0.420,-1.695,-1.196,7412,9956,-14698
C11,-3.221,-0.199,-1.639,2791,-2789,-1687
H12,2.315,-0.945,3.726,-981,-79,2059
H13,3.708,-0.878,2.913,6398,210,326
H14,2.383,-1.871,2.316,428,-1923,-464
H15,2.427,1.033,2.278,-305,1755,1662
H16,2.710,0.814,0.284,336,-1213,555
H17,0.464,-1.000,1.286,-830,-2019,-627
H18,0.218,0.131,2.665,-792,-146,60
H19,-1.644,1.986,0.111,140,-860,602
H20,-1.787,0.437,1.026,-1764,-1593,2581
H21,-0.747,0.632,-3.708,441,1389,3270
H22,0.277,1.544,-2.447,3632,1094,563
H23,-1.332,2.101,-2.790,669,-623,489
H24,-0.590,-2.109,-2.380,347,834,3417
H25,0.690,-1.502,-1.117,-1412,-527,420
H26,-0.886,-2.112,-0.609,-7664,-8398,10761
H27,-3.594,-0.801,-0.861,-639,-1053,730
H28,-3.320,-0.678,-2.655,110,112,1179
H29,-3.757,0.632,-1.686,-2345,3778,-77

C=C[C@@H]([SiH3])N/C=C/B(O)O

Energy above the relaxed shape: 2956 meV

atom,x (Å),y (Å),z (Å),Fx (meV/Å),Fy (meV/Å),Fz (meV/Å)
C1,-1.510,-2.665,1.781,433,461,-142
C2,-1.744,-1.558,0.977,-7218,-7678,7746
C3,-0.870,-0.889,0.312,9075,2482,-5982
Si4,-1.121,-1.239,-1.545,1800,-100,-1846
N5,-0.986,0.525,0.457,935,1757,2199
C6,0.192,1.369,0.376,-3380,289,189
C7,1.275,1.084,-0.287,1886,1853,-406
B8,2.406,2.205,-0.510,-1590,-8176,129
O9,3.604,1.724,-0.735,4537,749,-2303
O10,2.247,3.390,-0.238,-2441,8906,1249
H11,-2.261,-3.182,2.426,335,722,-1062
H12,-0.499,-3.096,1.899,-458,448,-222
H13,-2.822,-1.355,1.077,489,814,-757
H14,0.269,-1.388,0.533,-2519,1527,-344
H15,-0.402,-0.213,-2.533,-491,-1061,1222
H16,-2.487,-1.104,-1.917,-1189,50,27
H17,-0.689,-2.675,-1.920,-181,999,415
H18,-1.318,0.661,1.419,-297,240,-457
H19,-0.081,2.368,0.768,439,-590,-161
H20,1.370,0.098,-0.606,459,-1428,-755
H21,4.259,2.433,-1.087,-1683,-1851,1235
H22,1.330,3.723,-0.170,1060,-416,23

C[Si](C)(C)[C@H]1C=C[C@H](Br)C=C1

Energy above the relaxed shape: 515 meV

atom,x (Å),y (Å),z (Å),Fx (meV/Å),Fy (meV/Å),Fz (meV/Å)
C1,2.025,-1.920,-0.197,78,25,-239
Si2,0.663,-0.807,-0.824,-348,455,-700
C3,-0.990,-1.659,-0.700,10,-69,103
C4,0.914,-0.237,-2.640,6795,-4697,2962
C5,0.627,0.768,0.254,-7,-17,51
C6,-0.416,1.700,-0.260,13,-35,3
C7,-1.536,2.000,0.405,11,3,0
C8,-1.809,1.500,1.776,10,18,14
Br9,-2.089,3.091,2.968,-5,-8,-6
C10,-0.712,0.686,2.356,-11,-15,32
C11,0.402,0.393,1.677,13,14,23
H12,1.811,-2.288,0.806,-52,42,-9
H13,2.138,-2.788,-0.849,14,5,24
H14,2.983,-1.400,-0.170,9,-14,5
H15,-1.004,-2.567,-1.305,1,14,5
H16,-1.793,-1.008,-1.048,15,12,-6
H17,-1.207,-1.938,0.332,-30,-22,5
H18,1.137,-1.190,-3.218,-637,1118,385
H19,0.194,0.281,-3.007,-4530,3335,-2509
H20,1.926,0.284,-2.664,-1346,-183,-107
H21,1.623,1.211,0.131,7,9,1
H22,-0.269,2.117,-1.249,1,0,-6
H23,-2.276,2.655,-0.034,-3,3,1
H24,-2.779,1.018,1.862,-2,-5,-2
H25,-0.834,0.355,3.379,1,8,-26
H26,1.174,-0.187,2.169,-6,1,-2

C=C(C)[C@@H](O)/C=C/F

Energy above the relaxed shape: 317 meV

atom,x (Å),y (Å),z (Å),Fx (meV/Å),Fy (meV/Å),Fz (meV/Å)
C1,-1.552,1.305,1.127,2317,-3103,1409
C2,-0.516,0.459,0.773,-2089,1382,-759
C3,-0.058,-0.697,1.607,-160,-371,-846
C4,0.125,0.666,-0.626,1533,-615,3111
O5,1.545,0.884,-0.407,-455,54,-500
C6,0.000,-0.533,-1.436,-1306,-1334,-1259
C7,1.014,-1.233,-1.914,383,-167,-751
F8,0.854,-2.301,-2.745,-249,483,639
H9,-2.008,1.130,2.114,18,382,-650
H10,-1.851,2.094,0.521,-550,1222,-906
H11,-0.228,-1.681,1.115,-29,714,143
H12,-0.567,-0.706,2.554,-54,36,409
H13,1.009,-0.622,1.732,426,-35,301
H14,-0.333,1.512,-1.056,-479,1013,-773
H15,1.640,1.644,0.166,-73,129,75
H16,-1.024,-0.867,-1.680,630,221,161
H17,2.051,-0.979,-1.809,138,-9,198

C=CCC(=O)COO

Energy above the relaxed shape: 4072 meV

atom,x (Å),y (Å),z (Å),Fx (meV/Å),Fy (meV/Å),Fz (meV/Å)
C1,0.163,-0.644,-2.489,-5430,4582,-17259
C2,0.374,-1.150,-1.484,6434,4635,14813
C3,1.084,-0.324,-0.251,2350,37,-3473
C4,0.153,-0.149,0.865,4351,-5783,1432
O5,0.285,-1.035,1.774,-1699,3017,-1496
C6,-0.672,0.958,0.756,-2752,5256,2524
O7,-1.619,0.973,1.847,-2501,-231,-1986
O8,-1.057,1.118,3.117,1248,-313,302
H9,0.361,0.258,-2.940,699,2455,170
H10,-0.414,-1.201,-3.312,947,190,1175
H11,0.274,-2.011,-1.268,-1947,-11083,2775
H12,2.074,-0.802,0.072,-1713,289,-278
H13,1.421,0.649,-0.755,-743,-1000,838
H14,-1.280,1.044,-0.215,1003,-181,1486
H15,-0.105,1.973,1.012,-386,-2042,-1348
H16,-0.753,0.202,3.237,139,173,324

N=C(CC(=O)O)OCCl

Energy above the relaxed shape: 586 meV

atom,x (Å),y (Å),z (Å),Fx (meV/Å),Fy (meV/Å),Fz (meV/Å)
N1,-0.915,-0.149,-1.231,43,-52,-46
C2,-0.399,-0.138,-0.080,85,29,113
C3,0.964,0.300,0.384,13,37,-15
C4,1.895,0.827,-0.671,-24,3,24
O5,1.677,0.941,-1.848,2,-1,-14
O6,3.068,1.177,-0.115,39,18,-27
O7,-1.090,-0.568,1.005,-702,-991,-846
C8,-2.395,-1.118,0.625,-640,7948,5739
Cl9,-3.113,-1.548,2.229,220,-262,-807
H10,-0.249,0.208,-1.909,-10,5,-11
H11,0.850,1.065,1.152,6,3,8
H12,1.454,-0.538,0.883,-13,11,-6
H13,3.625,1.507,-0.833,-15,-11,25
H14,-2.370,-1.856,0.023,366,-5110,-4057
H15,-2.998,-0.211,0.302,630,-1627,-80

C[C@@H](OO)[N+](=O)[O-]

Energy above the relaxed shape: 388 meV

atom,x (Å),y (Å),z (Å),Fx (meV/Å),Fy (meV/Å),Fz (meV/Å)
C1,0.494,1.298,-0.612,-58,10,-45
C2,-0.222,0.009,-0.303,-194,309,-217
O3,0.570,-1.032,-0.730,47,-35,54
O4,-0.203,-2.246,-0.599,-6,-18,58
N5,-0.434,-0.081,1.214,-3651,5386,-4251
O6,-1.206,0.734,1.685,-664,785,22
O7,0.117,-0.874,1.785,4473,-6386,4488
H8,-0.073,2.134,-0.214,11,-27,3
H9,0.584,1.401,-1.690,17,9,-9
H10,1.488,1.285,-0.171,30,4,11
H11,-1.230,-0.049,-0.707,2,10,-49
H12,0.069,-2.511,0.293,-7,-47,-66